Computed bond dissociation enthalpy by substituent (isolated molecules, 298.15 K, from a machine-learned potential, ±3 kJ/mol)

| substituent | molecule | product | bond dissociation enthalpy (kJ/mol) |
| --- | --- | --- | --- |
| dimethylamino | CN(C)c1cccc(S(=O)(=O)NCBr)c1 | CN(C)c1[c]ccc(S(=O)(=O)NCBr)c1 + [H] | 467 |
| cyclopropyl | O=S(=O)(NCBr)c1cccc(C2CC2)c1 | O=S(=O)(NCBr)c1cc[c]c(C2CC2)c1 + [H] | 473 |
| vinyl | C=Cc1cccc(S(=O)(=O)NCBr)c1 | C=Cc1[c]ccc(S(=O)(=O)NCBr)c1 + [H] | 474 |
| mercapto | O=S(=O)(NCBr)c1cccc(S)c1 | O=S(=O)(NCBr)c1cc[c]c(S)c1 + [H] | 475 |
| chloro | O=S(=O)(NCBr)c1cccc(Cl)c1 | O=S(=O)(NCBr)c1cc[c]c(Cl)c1 + [H] | 481 |